Geometry (calculated, gas phase, Å, at the energy minimum):

27
C10H14O3
H 0.8330 -2.6326 -1.0914
H -3.0932 2.3643 -2.8259
C -2.2983 1.6919 -2.5255
C -0.7958 0.8240 0.6805
H -0.4988 -1.4710 -1.1218
H 1.5874 -2.3382 1.8641
H 2.4986 -0.7825 -1.3938
C 2.1032 -1.7178 1.1304
H 2.7652 -1.0317 1.6598
O -2.7508 2.4517 -0.2838
H -0.3302 -2.5842 0.2401
H 1.2087 0.4251 -1.4220
H 2.7189 -2.3701 0.5108
C 0.2571 -0.0581 1.1057
C 0.2979 0.1063 2.4519
O -0.6287 1.0018 2.8775
H 2.5412 0.5842 -0.2721
H -1.3674 1.9672 -3.0171
O -1.1317 0.9227 -0.6513
C -1.3017 1.4424 1.7799
H -2.0778 2.1608 1.9385
H -2.5387 0.6716 -2.8172
C 1.8851 -0.1280 -0.7728
C 0.2195 -1.9730 -0.4758
C -2.1234 1.7638 -1.0393
H 0.9112 -0.3299 3.2177
C 1.1095 -0.9607 0.2528

Structure: CC(=O)Oc1cocc1C(C)(C)C

17
C7H6O4
C -0.9920 -1.5421 0.6167
H -2.0728 -3.3549 0.4761
H 0.0785 0.4980 2.5785
H -2.3218 -2.2370 -0.8879
H 0.5369 0.5296 -2.4654
C -1.5946 -2.6476 -0.1908
C 1.3951 2.3427 0.3454
C 0.2429 0.4477 0.3436
O 1.5908 2.2399 -2.5986
O -1.0262 -1.4268 1.8083
O -0.3748 -0.6461 -0.2039
C 0.8973 1.4023 -0.5036
H 1.9578 3.2405 0.1704
C 1.0139 1.3846 -1.9620
O 1.1007 2.0410 1.6197
H -0.8197 -3.1422 -0.7720
C 0.3880 0.8704 1.6255

Structure: CC(=O)Oc1cocc1C=O

15
C6H5ClO3
H -2.9646 -0.7621 -1.0091
C 1.9475 0.9520 2.0216
C -2.2157 -0.5879 -1.7786
C -0.8492 -0.7206 -1.1850
C 0.5030 0.2310 0.4865
H 1.9882 -1.2595 -0.2743
H 2.5164 1.4080 2.8087
O -0.6816 0.1959 -0.1932
O 2.5447 -0.0331 1.3115
C 1.6595 -0.4741 0.3723
C 0.6924 1.1572 1.5590
H -2.3563 0.4225 -2.1552
H -2.3274 -1.3089 -2.5797
O -0.0032 -1.5062 -1.5066
Cl -0.4538 2.2857 2.1221

Structure: CC(=O)Oc1cocc1Cl